Bonds broken and formed, calculated (gas phase, 298.15 K, bond dissociation enthalpies in kJ/mol, ±2 kJ/mol)

OCCn1cncn1 + hydrogen, [H][H] → ethanol, CCO + c1nc[nH]n1: ΔH -32.9 kJ/mol
  broken: C-N in OCCn1cncn1 414.5, H-H in hydrogen, [H][H] 435.4
  formed: C-H in ethanol, CCO 426.3, N-H in c1nc[nH]n1 456.5

CC(=O)Oc1cc(Br)cc(C(C)=O)n1 + ammonia, N → CC(=O)ON + CC(=O)c1cc(Br)ccn1: ΔH 170.3 kJ/mol
  broken: O-C in CC(=O)Oc1cc(Br)cc(C(C)=O)n1 411.9, N-H in ammonia, N 448.6
  formed: O-N in CC(=O)ON 238.4, C-H in CC(=O)c1cc(Br)ccn1 451.8

C=Cc1cc(C#N)cc(OC)n1 + hydrogen peroxide, OO → C=Cc1cc(C#N)cc(O)n1 + methyl hydroperoxide, COO: ΔH -16.3 kJ/mol
  broken: C-O in C=Cc1cc(C#N)cc(OC)n1 440.3, O-O in hydrogen peroxide, OO 209.5
  formed: C-O in C=Cc1cc(C#N)cc(O)n1 481.8, O-O in methyl hydroperoxide, COO 184.3